## Computed conformers (isolated molecules, atoms numbered as in the SMILES, hydrogens last, from a machine-learned potential, ±0.4 kJ/mol)

### C#C[P@H]CCCO

| conformer | shape | relative energy (kJ/mol) |
| --- | --- | --- |
| 1 | C2-P3-C4-C5 87°; P3-C4-C5-C6 -61°; C4-C5-C6-O7 -57°; C5-C6-O7-H16 86° | 0.00 |
| 2 | C2-P3-C4-C5 -52°; P3-C4-C5-C6 178°; C4-C5-C6-O7 61°; C5-C6-O7-H16 -179° | 1.64 |
| 3 | C2-P3-C4-C5 -51°; P3-C4-C5-C6 -179°; C4-C5-C6-O7 61°; C5-C6-O7-H16 69° | 2.98 |
| 4 | C2-P3-C4-C5 -40°; P3-C4-C5-C6 -60°; C4-C5-C6-O7 -54°; C5-C6-O7-H16 -68° | 3.42 |
| 5 | C2-P3-C4-C5 -54°; P3-C4-C5-C6 177°; C4-C5-C6-O7 177°; C5-C6-O7-H16 61° | 4.74 |

### C#C[P@H]CCN

| conformer | shape | relative energy (kJ/mol) |
| --- | --- | --- |
| 1 | C2-P3-C4-C5 -41°; P3-C4-C5-N6 -60°; C4-C5-N6-H13 -167° | 0.00 |
| 2 | C2-P3-C4-C5 -55°; P3-C4-C5-N6 178°; C4-C5-N6-H13 56° | 0.93 |
| 3 | C2-P3-C4-C5 -40°; P3-C4-C5-N6 -58°; C4-C5-N6-H13 65° | 1.03 |
| 4 | C2-P3-C4-C5 -52°; P3-C4-C5-N6 177°; C4-C5-N6-H13 -173° | 1.58 |
| 5 | C2-P3-C4-C5 -55°; P3-C4-C5-N6 -179°; C4-C5-N6-H13 -67° | 1.86 |